Conformers of Cc1ccc(/C=N\CC2CC2)cc1 (computed, gas phase, atoms numbered as in the SMILES, hydrogens last, machine-learned potential, ±0.004 eV)

conformer: shape | energy above the lowest (eV)
1: C4-C5-C6-N7 -145°; C6-N7-C8-C9 150°; N7-C8-C9-C10 -34° | 0.000
2: C4-C5-C6-N7 41°; C6-N7-C8-C9 141°; N7-C8-C9-C10 -157° | 0.000
3: C4-C5-C6-N7 -140°; C6-N7-C8-C9 140°; N7-C8-C9-C10 -155° | 0.002
4: C4-C5-C6-N7 39°; C6-N7-C8-C9 145°; N7-C8-C9-C10 -87° | 0.002
5: C4-C5-C6-N7 141°; C6-N7-C8-C9 110°; N7-C8-C9-C10 -35° | 0.005